Conformers of CCO[C@H]1S[C@@H](NC)[C@H]1C, computed (isolated molecules, atoms numbered as in the SMILES, hydrogens last, ±0.1 kcal/mol)

conformer: shape, relative energy (kcal/mol)
1: C1-C2-O3-C4 178°; C2-O3-C4-S5 68°; S5-C6-N7-C8 -66°, 0.00
2: C1-C2-O3-C4 176°; C2-O3-C4-S5 159°; S5-C6-N7-C8 -70°, 2.19
3: C1-C2-O3-C4 180°; C2-O3-C4-S5 167°; S5-C6-N7-C8 -66°, 2.56
4: C1-C2-O3-C4 72°; C2-O3-C4-S5 145°; S5-C6-N7-C8 -65°, 3.32
5: C1-C2-O3-C4 -178°; C2-O3-C4-S5 73°; S5-C6-N7-C8 -75°, 4.11